## Conformers of FC(F)(F)Oc1cccc(CC[C@H]2CC[C@H]3CO[C@@H]3C2)c1 (computed, isolated molecules, atoms numbered as in the SMILES, hydrogens last, ±0.4 kJ/mol)

conformer	shape	relative energy (kJ/mol)
1	F1-C2-O5-C6 -62°; C2-O5-C6-C7 -97°; C9-C10-C11-C12 -72°; C10-C11-C12-C13 -63°; C11-C12-C13-C14 175°	0.0
2	F1-C2-O5-C6 180°; C2-O5-C6-C7 -93°; C9-C10-C11-C12 -92°; C10-C11-C12-C13 -179°; C11-C12-C13-C14 174°	1.8
3	F1-C2-O5-C6 -60°; C2-O5-C6-C7 92°; C9-C10-C11-C12 89°; C10-C11-C12-C13 -179°; C11-C12-C13-C14 174°	2.0
4	F1-C2-O5-C6 -180°; C2-O5-C6-C7 -91°; C9-C10-C11-C12 -107°; C10-C11-C12-C13 58°; C11-C12-C13-C14 66°	2.1